**Enthalpies of isomers of C5H8F2N2O2, computed (isolated molecules, 298.15 K, ±0.2 kcal/mol)**

isomer: enthalpy above the lowest of these (kcal/mol)
O=[N+]([O-])[C@H]1C[C@H](F)C[C@@H](F)N1: 0.0
O=[N+]([O-])[C@H]1C[C@@H](F)C[C@H](F)N1: 1.8
O=[N+]([O-])[C@H]1C[C@H](F)C[C@H](F)N1: 2.4
O=[N+]([O-])[C@H]1C[C@@H](F)C[C@@H](F)N1: 3.2